Conformers, computed (isolated molecules, atoms numbered as in the SMILES, hydrogens last, ±0.1 kcal/mol):

**C/N=C(\CBr)C(=O)O**

{"conformer": "1", "shape": "N2-C3-C4-Br5 85°; N2-C3-C6-O7 178°; C3-C6-O8-H14 0°; hydrogen bond O8-H···N2 1.98 Å", "delta_e_kcal_per_mol": 0.00}
{"conformer": "2", "shape": "N2-C3-C4-Br5 88°; N2-C3-C6-O7 173°; C3-C6-O8-H14 180°", "delta_e_kcal_per_mol": 4.09}

**CC(=O)[C@@H]1C(=O)N[C@@H]1CCl**

{"conformer": "1", "shape": "C1-C2-C4-C5 -62°; N7-C8-C9-Cl10 66°", "delta_e_kcal_per_mol": 0.00}
{"conformer": "2", "shape": "C1-C2-C4-C5 -32°; N7-C8-C9-Cl10 -47°", "delta_e_kcal_per_mol": 1.31}

**C[C@@H]1CC[C@@H]([C@@H](C)c2cocn2)[C@@H](C(C)(C)C)C1**

{"conformer": "1", "shape": "C4-C5-C6-C7 -166°; C5-C6-C8-C9 122°; C5-C13-C14-C15 -84°; C1 on C2 equatorial; C6 on C5 equatorial; C14 on C13 axial", "delta_e_kcal_per_mol": 0.00}
{"conformer": "2", "shape": "C4-C5-C6-C7 -79°; C5-C6-C8-C9 -101°; C5-C13-C14-C15 -36°; C1 on C2 axial; C6 on C5 axial; C14 on C13 equatorial", "delta_e_kcal_per_mol": 0.21}
{"conformer": "3", "shape": "C4-C5-C6-C7 -79°; C5-C6-C8-C9 100°; C5-C13-C14-C15 -153°; C1 on C2 axial; C6 on C5 axial; C14 on C13 equatorial", "delta_e_kcal_per_mol": 0.50}
{"conformer": "4", "shape": "C4-C5-C6-C7 -135°; C5-C6-C8-C9 120°; C5-C13-C14-C15 -48°; C1 on C2 axial; C6 on C5 axial; C14 on C13 equatorial", "delta_e_kcal_per_mol": 1.92}
{"conformer": "5", "shape": "C4-C5-C6-C7 -145°; C5-C6-C8-C9 120°; C5-C13-C14-C15 -43°; C1 on C2 axial; C6 on C5 axial; C14 on C13 equatorial", "delta_e_kcal_per_mol": 2.03}